# Calculated reaction thermochemistry (gas phase, 298.15 K, from a machine-learned potential, ±2 kJ/mol)

reaction: type | heat of reaction (kJ/mol) | ΔG (kJ/mol) | log10 K
C#CCC=CBr + C → C#CC + CC=CBr: exchange of groups with methane | 1 | -5 | 0.8
C#CCC=CBr + Br → C#CCC(Br)CBr: addition of hydrogen bromide to the C=C bond | -81 | -35 | 6.0
C#CCC=CC + Br → C#CCCC(C)Br: addition of hydrogen bromide to the C=C bond | -78 | -31 | 5.4
C#CCC=CC + Cl → C#CCCC(C)Cl: addition of hydrogen chloride to the C=C bond | -70 | -24 | 4.2